# Calculated conformers (isolated molecules, atoms numbered as in the SMILES, hydrogens last, from a machine-learned potential, ±0.1 kcal/mol)

## COC[C@@H](Nc1ccc([N+](=O)[O-])cc1)C(=O)O

conformer  shape                                                                                        ΔE (kcal/mol)
1          C1-O2-C3-C4 179°; O2-C3-C4-N5 -60°; C3-C4-N5-C6 -173°; C4-N5-C6-C7 21°; C8-C9-N10-O11 -179°  0.00
2          C1-O2-C3-C4 179°; O2-C3-C4-N5 54°; C3-C4-N5-C6 -157°; C4-N5-C6-C7 157°; C8-C9-N10-O11 0°     0.96
3          C1-O2-C3-C4 101°; O2-C3-C4-N5 -67°; C3-C4-N5-C6 -86°; C4-N5-C6-C7 -170°; C8-C9-N10-O11 179°  1.30
4          C1-O2-C3-C4 -176°; O2-C3-C4-N5 -50°; C3-C4-N5-C6 -134°; C4-N5-C6-C7 -29°; C8-C9-N10-O11 0°   1.36
5          C1-O2-C3-C4 179°; O2-C3-C4-N5 -62°; C3-C4-N5-C6 -67°; C4-N5-C6-C7 160°; C8-C9-N10-O11 180°   1.71

## COC(=O)[C@@H](O)/C=C\c1ccc(C(F)(F)F)cc1

conformer  shape                                                                                                                       ΔE (kcal/mol)
1          C1-O2-C3-O4 -1°; O2-C3-C5-O6 173°; C3-C5-O6-H23 5°; C3-C5-C7-C8 115°; C7-C8-C9-C10 139°; hydrogen bond O6-H···O4 2.03 Å     0.00
2          C1-O2-C3-O4 0°; O2-C3-C5-O6 179°; C3-C5-O6-H23 -1°; C3-C5-C7-C8 145°; C7-C8-C9-C10 -143°; hydrogen bond O6-H···O4 2.04 Å    0.19
3          C1-O2-C3-O4 -5°; O2-C3-C5-O6 -171°; C3-C5-O6-H23 -21°; C3-C5-C7-C8 -33°; C7-C8-C9-C10 136°; hydrogen bond O6-H···O4 2.07 Å  1.46
4          C1-O2-C3-O4 -5°; O2-C3-C5-O6 -171°; C3-C5-O6-H23 -21°; C3-C5-C7-C8 -33°; C7-C8-C9-C10 -45°; hydrogen bond O6-H···O4 2.07 Å  1.52
5          C1-O2-C3-O4 0°; O2-C3-C5-O6 5°; C3-C5-O6-H23 -20°; C3-C5-C7-C8 106°; C7-C8-C9-C10 137°                                      2.33